Isomers, calculated (isolated molecules, 298.15 K, ±0.011 eV)

C10H9ClN2

isomer,enthalpy above the lowest of these (eV)
N#CC[C@@H]1N[C@@H]1c1ccc(Cl)cc1,0.000
N#CC[C@@H]1N[C@H]1c1ccc(Cl)cc1,0.015

C15H24O2S2

isomer,enthalpy above the lowest of these (eV)
O=C(O[C@@H]1CCCSC1)[C@@]12CCC[C@@H]1CCCSC2,0.000
O=C(O[C@@H]1CCCSC1)[C@]12CCC[C@@H]1CCCSC2,0.043
O=C(O[C@@H]1CCCSC1)[C@@]12CCC[C@H]1CCCSC2,0.045
O=C(O[C@@H]1CCCSC1)[C@]12CCC[C@H]1CCCSC2,0.173